A distorted molecule: calculated positions (Å) and forces (kJ/mol/Å, ±0.9); atoms in the order of the SMILES, hydrogens last

CC(=O)O/C=C/[C@H]1C[C@@H]1O:

Energy above the relaxed shape: 752.4 kJ/mol

{"atoms": ["C", "C", "O", "O", "C", "C", "C", "C", "C", "O", "H", "H", "H", "H", "H", "H", "H", "H", "H", "H"],
 "positions": [[2.014, 0.005, -3.608], [1.604, -0.577, -2.309], [1.871, -1.615, -2.162], [0.613, 0.364, -1.731], [-0.056, -0.268, -0.443], [-0.723, 0.52, -0.021], [-1.442, 0.189, 1.343], [-0.914, -1.106, 2.271], [-0.923, 0.526, 2.718], [-1.769, 0.832, 3.862], [2.809, -0.521, -4.167], [1.27, 0.503, -4.308], [2.54, 0.876, -3.36], [0.211, -1.337, -0.381], [-1.042, 1.82, -0.192], [-2.753, 0.363, 1.293], [-1.766, -1.635, 2.431], [-0.111, -1.469, 1.75], [0.073, 0.675, 2.632], [-1.984, 1.793, 3.907]],
 "forces": [[53.9, 243.2, -216.3], [-525.7, 1290.8, -514.6], [255.3, -1299.7, 512.4], [160.5, -389.8, 149.5], [1383.9, -1233.5, -1230.3], [-1511.8, 1740.0, 1255.6], [-368.2, -31.2, 31.4], [-173.6, 638.6, -92.6], [-299.3, -393.2, -64.8], [119.1, 50.9, -161.3], [-97.3, -52.3, 39.1], [30.4, -131.0, 102.0], [97.4, 171.5, 54.0], [-31.3, 94.4, 42.3], [157.0, -419.6, -35.7], [393.0, -80.7, 9.1], [-182.6, -167.4, 93.2], [199.8, -99.8, -28.3], [292.2, 174.3, 98.6], [47.5, -105.6, -43.0]]}

Bond to hydrogen, length, relaxed length, force on H away from its neighbour:
C1–H11 1.105 1.083 -64.9
C1–H12 1.136 1.088 -140.1
C1–H13 1.047 1.087 204.3
C5–H14 1.104 1.077 -96.6
C6–H15 1.349 1.083 -436.8
C7–H16 1.323 1.082 -400.3
C8–H17 1.016 1.079 255.1
C8–H18 1.024 1.078 206.5
C9–H19 1.011 1.083 305.2
O10–H20 0.986 0.959 -115.3